**Computed reaction enthalpies from bond strengths (isolated molecules, 298.15 K, bond dissociation enthalpies in kJ/mol, ±3 kJ/mol)**

CC(C)(CC=O)Cc1ccccc1 + bromine, BrBr -> O=CCBr + CC(C)(Br)Cc1ccccc1: ΔH -25.6 kJ/mol
  broken: C-C in CC(C)(CC=O)Cc1ccccc1 333.9, Br-Br in bromine, BrBr 192.5
  formed: C-Br in O=CCBr 256.4, C-Br in CC(C)(Br)Cc1ccccc1 295.6